Reaction energies, computed (isolated molecules, 298.15 K, from a machine-learned potential, ±0.7 kcal/mol):

reaction	type	heat of reaction (kcal/mol)	ΔG (kcal/mol)
CC(=O)Nc1cocc1Br + ClCl (chlorine) -> CC(=O)Nc1coc(Cl)c1Br + Cl (hydrogen chloride)	chlorination of the aromatic ring	-26.1	-25.7